## Computed heats of reaction (gas phase, 298.15 K, ±0.8 kcal/mol)

reaction: type, ΔH (kcal/mol)
CC(C)c1cccc(NC(=O)CCl)c1 + chlorine (ClCl) -> CC(C)c1cc(NC(=O)CCl)ccc1Cl + hydrogen chloride (Cl): chlorination of the aromatic ring, -28.7
CC(C)c1cccc(NC(=O)CCl)c1 + water (O) -> CC(C)c1cccc(NC(=O)CO)c1 + hydrogen chloride (Cl): exchange of chlorine for hydroxyl, 4.0
CC(C)c1cccc(NC(=O)CF)c1 + chlorine (ClCl) -> CC(CCl)c1cccc(NC(=O)CF)c1 + hydrogen chloride (Cl): chlorination of a saturated carbon, -28.8
CC(C)c1cccc(NC(=O)CF)c1 + chlorine (ClCl) -> CC(C)c1ccc(Cl)c(NC(=O)CF)c1 + hydrogen chloride (Cl): chlorination of the aromatic ring, -29.9
CC(C)c1cccc(NC(=O)CN(C)C)c1 + methane (C) -> CC(C)c1cccc(NC=O)c1 + CCN(C)C: exchange of groups with methane, 11.6
CC(C)c1cccc(NC(=O)CN(C)C)c1 + nitric acid (O[N+](=O)[O-]) -> CC(C)c1cccc(NC(=O)CN(C)C)c1[N+](=O)[O-] + water (O): nitration of the aromatic ring with nitric acid, -26.8
CC(C)c1cccc(NC(=O)CO)c1 + nitric acid (O[N+](=O)[O-]) -> CC(C)c1cc(NC(=O)CO)cc([N+](=O)[O-])c1 + water (O): nitration of the aromatic ring with nitric acid, -31.0
CC(C)c1cccc(NC(=O)CO)c1 + methane (C) -> ethane (CC) + CCc1cccc(NC(=O)CO)c1: exchange of groups with methane, 4.0